Conformers of CCO[C@@]12[C@H](/C=N/O)CCCC[C@H]1[C@H](C(C)C)CS[C@@H]2O, calculated (isolated molecules, atoms numbered as in the SMILES, hydrogens last, from a machine-learned potential, ±0.4 kJ/mol)

conformer	shape	ΔE (kJ/mol)
1	C1-C2-O3-C4 177°; C2-O3-C4-C5 60°; C4-C5-C6-N7 132°; C6-N7-O8-H29 180°; C13-C14-C15-C16 -53°; O3 on C4 axial; C5 on C4 equatorial; C12 on C13 equatorial; C15 on C14 equatorial; O21 on C20 axial	0.0
2	C1-C2-O3-C4 -172°; C2-O3-C4-C5 65°; C4-C5-C6-N7 111°; C6-N7-O8-H29 -179°; C13-C14-C15-C16 176°; O3 on C4 axial; C5 on C4 equatorial; C12 on C13 equatorial; C15 on C14 equatorial; O21 on C20 axial	1.2
3	C1-C2-O3-C4 178°; C2-O3-C4-C5 63°; C4-C5-C6-N7 114°; C6-N7-O8-H29 -180°; C13-C14-C15-C16 -33°; O3 on C4 axial; C5 on C4 equatorial; C12 on C13 equatorial; C15 on C14 equatorial; O21 on C20 axial	2.9
4	C1-C2-O3-C4 167°; C2-O3-C4-C5 62°; C4-C5-C6-N7 -121°; C6-N7-O8-H29 179°; C13-C14-C15-C16 178°; O3 on C4 axial; C5 on C4 equatorial; C12 on C13 equatorial; C15 on C14 equatorial; O21 on C20 axial	3.7
5	C1-C2-O3-C4 178°; C2-O3-C4-C5 65°; C4-C5-C6-N7 -97°; C6-N7-O8-H29 179°; C13-C14-C15-C16 176°; O3 on C4 axial; C5 on C4 equatorial; C12 on C13 equatorial; C15 on C14 equatorial; O21 on C20 axial; hydrogen bond O21-H···N7 2.00 Å	11.6